# Isomers (calculated, gas phase, 298.15 K)

## C14H27NOSi (±1.1 kJ/mol)

| isomer | enthalpy above the lowest of these (kJ/mol) |
| --- | --- |
| C[Si](C)(C)N1CC(OC[C@@H]2C[C@H]3CCC[C@@H]32)C1 | 93.4 |
| C[Si](C)(C)N1CC(OC[C@@H]2C[C@@H]3CCC[C@H]23)C1 | 5.4 |
| C[Si](C)(C)N1CC(OC[C@@H]2C[C@H]3CCC[C@H]32)C1 | 0.0 |

## C6H14O2Si (±0.8 kJ/mol)

| isomer | enthalpy above the lowest of these (kJ/mol) |
| --- | --- |
| CO[C@@H]1O[C@H]1[Si](C)(C)C | 1.6 |
| CO[C@@H]1O[C@@H]1[Si](C)(C)C | 0.0 |

## C7H10N2O2 (±0.9 kJ/mol)

| isomer | enthalpy above the lowest of these (kJ/mol) |
| --- | --- |
| NC(=O)/C=C/[C@@H]1C[C@@H]1C(N)=O | 7.6 |
| NC(=O)/C=C\[C@@H]1C[C@@H]1C(N)=O | 10.9 |
| NC(=O)/C=C\[C@@H]1C[C@H]1C(N)=O | 8.5 |
| NC(=O)/C=C/[C@@H]1C[C@H]1C(N)=O | 0.0 |

## C18H24F2S (±1.3 kJ/mol)

| isomer | enthalpy above the lowest of these (kJ/mol) |
| --- | --- |
| FC(F)[C@@]12CCSC[C@@H](CCCc3ccccc3)[C@@H]1CC2 | 0.0 |
| FC(F)[C@@]12CCSC[C@H](CCCc3ccccc3)[C@H]1CC2 | 2.0 |
| FC(F)[C@@]12CCSC[C@H](CCCc3ccccc3)[C@@H]1CC2 | 8.5 |
| FC(F)[C@@]12CCSC[C@@H](CCCc3ccccc3)[C@H]1CC2 | 12.1 |

## C7H11NO2 (±0.8 kJ/mol)

| isomer | enthalpy above the lowest of these (kJ/mol) |
| --- | --- |
| CCC(=O)/N=C/CC(C)=O | 0.0 |
| CCC(=O)/N=C\CC(C)=O | 3.1 |

## C12H18S2 (±3 kJ/mol)

| isomer | enthalpy above the lowest of these (kJ/mol) |
| --- | --- |
| Cc1ccc(CSSCC(C)C)cc1 | 0.0 |
| CSCC[C@@H](CSC)c1ccccc1 | 51.6 |

## C8H13N3O2 (±1 kJ/mol)

| isomer | enthalpy above the lowest of these (kJ/mol) |
| --- | --- |
| CNc1[nH]cc2c1[C@@H](NO)[C@@H]2OC | 0.0 |
| CNc1[nH]cc2c1[C@@H](NO)[C@H]2OC | 0.0 |

## C16H26N4O2S (±1.4 kJ/mol)

| isomer | enthalpy above the lowest of these (kJ/mol) |
| --- | --- |
| O=C(N[C@@H]1CCNC1)N[C@@]1(/C=N\O)CC[C@@]23CCCS[C@@H]2[C@H]3C1 | 0.0 |
| O=C(N[C@@H]1CCNC1)N[C@@]1(/C=N\O)CC[C@@]23CCCS[C@@H]2[C@@H]3C1 | 144.2 |